Computed vibrations (gas phase, harmonic)

N#C[C@H]1CCC[C@@H](Cc2ccccc2)N1, C13H16N2

Frequencies (harmonic, cm-1): 33, 48, 60, 119, 127, 152, 221, 254, 281, 322, 352, 404, 412, 432, 452, 510, 540, 555, 568, 597, 629, 714, 764, 807, 819, 836, 862, 866, 896, 915, 935, 958, 979, 990, 1007, 1013, 1019, 1050, 1075, 1082, 1117, 1119, 1155, 1158, 1174, 1178, 1199, 1224, 1234, 1241, 1294, 1310, 1331, 1334, 1348, 1360, 1367, 1372, 1387, 1404, 1412, 1477, 1484, 1488, 1491, 1501, 1503, 1533, 1632, 1654, 2295, 2912, 2945, 3026, 3034, 3042, 3054, 3085, 3090, 3095, 3108, 3166, 3174, 3187, 3196, 3209, 3502
Zero-point energy: 167.6 kcal/mol
Entropy at 298.15 K (vibrations below 60 cm^-1 counted as 60): 476.8 J/(mol K)
Rotational constants (GHz): 0.978, 0.366, 0.295

N#C[C@H]1CCC[C@H](Cl)N1, C6H9ClN2

Frequencies (harmonic, cm-1): 91, 140, 147, 221, 294, 345, 383, 436, 467, 539, 544, 563, 707, 767, 825, 875, 904, 944, 967, 1067, 1078, 1098, 1112, 1164, 1214, 1229, 1284, 1295, 1333, 1360, 1374, 1386, 1400, 1415, 1479, 1491, 1503, 1516, 2298, 2998, 3047, 3054, 3056, 3104, 3114, 3121, 3144, 3553
Zero-point energy: 93.6 kcal/mol
Entropy at 298.15 K (vibrations below 60 cm^-1 counted as 60): 377.7 J/(mol K)
Rotational constants (GHz): 2.273, 0.976, 0.799

N#C[C@H]1CCC[C@H](F)N1, C6H9FN2

Frequencies (harmonic, cm-1): 92, 132, 150, 226, 305, 369, 420, 468, 492, 540, 558, 645, 724, 816, 868, 898, 932, 948, 1014, 1069, 1082, 1089, 1144, 1151, 1204, 1252, 1285, 1324, 1348, 1360, 1383, 1391, 1399, 1424, 1477, 1490, 1500, 1505, 2298, 3037, 3038, 3050, 3058, 3087, 3098, 3102, 3106, 3555
Zero-point energy: 94.2 kcal/mol
Entropy at 298.15 K (vibrations below 60 cm^-1 counted as 60): 370.2 J/(mol K)
Rotational constants (GHz): 2.978, 1.190, 0.971

N#C[C@H]1CCC[C@@H](F)N1, C6H9FN2

Frequencies (harmonic, cm-1): 113, 134, 157, 250, 327, 341, 396, 430, 504, 538, 542, 608, 812, 855, 872, 917, 942, 971, 1028, 1076, 1124, 1127, 1155, 1176, 1196, 1242, 1291, 1333, 1351, 1356, 1372, 1388, 1407, 1426, 1482, 1493, 1500, 1508, 2300, 2951, 2966, 3032, 3061, 3062, 3101, 3116, 3120, 3520
Zero-point energy: 94.3 kcal/mol
Entropy at 298.15 K (vibrations below 60 cm^-1 counted as 60): 368.6 J/(mol K)
Rotational constants (GHz): 2.771, 1.174, 0.869

N#C[C@H]1CCC[C@@H](S)N1, C6H10N2S

Frequencies (harmonic, cm-1): 94, 121, 180, 210, 256, 295, 362, 373, 419, 464, 559, 594, 614, 681, 742, 812, 856, 874, 913, 933, 956, 1051, 1080, 1084, 1129, 1164, 1170, 1227, 1303, 1318, 1323, 1350, 1370, 1386, 1395, 1398, 1480, 1492, 1505, 1511, 2274, 2719, 3034, 3041, 3054, 3074, 3076, 3096, 3111, 3118, 3549
Zero-point energy: 98.9 kcal/mol
Entropy at 298.15 K (vibrations below 60 cm^-1 counted as 60): 383.0 J/(mol K)
Rotational constants (GHz): 1.686, 1.420, 1.027

N#C[C@H]1CCCCN1, C6H10N2

Frequencies (harmonic, cm-1): 110, 145, 259, 269, 374, 411, 430, 516, 591, 657, 781, 808, 842, 870, 916, 917, 960, 1063, 1077, 1078, 1135, 1162, 1189, 1216, 1291, 1315, 1324, 1354, 1368, 1391, 1397, 1414, 1480, 1491, 1497, 1502, 1518, 2273, 2971, 3036, 3043, 3054, 3083, 3091, 3096, 3099, 3108, 3538
Zero-point energy: 99.4 kcal/mol
Entropy at 298.15 K (vibrations below 60 cm^-1 counted as 60): 348.6 J/(mol K)
Rotational constants (GHz): 3.104, 1.824, 1.619